## Isomers of C14H19F4OPS, computed (gas phase, 298.15 K, ±0.3 kcal/mol)

| isomer | enthalpy above the lowest of these (kcal/mol) |
| --- | --- |
| CS[C@@H](F)C[C@@H](CP(C)C)c1cccc(OC(F)(F)F)c1 | 0.0 |
| CS[C@@H](F)C[C@H](CP(C)C)c1cccc(OC(F)(F)F)c1 | 1.8 |